Electron affinities of radicals (calculated, gas phase, 298.15 K, from a machine-learned potential, ±0.5 kcal/mol):

{"radical": "COC1CCC([NH])C1", "anion": "COC1CCC([NH-])C1", "electron_affinity_kcal_per_mol": 22.4}
{"radical": "C=C(C)C([NH])(C#N)CC", "anion": "C=C(C)C([NH-])(C#N)CC", "electron_affinity_kcal_per_mol": 42.4}